Calculated isomers (isolated molecules, 298.15 K)

C11H12F3NO2 (±0.03 eV)

isomer	enthalpy above the lowest of these (eV)
N[C@H](CCC(=O)O)c1ccc(C(F)(F)F)cc1	0.000
OCCC/C(=N\O)c1ccc(C(F)(F)F)cc1	2.236
O=[N+]([O-])[C@H](CCC(F)(F)F)Cc1ccccc1	2.974
O=C(NCC(F)(F)F)OCCc1ccccc1	0.071
COC[C@H](Cc1ccc(C(F)(F)F)cc1)N=O	3.502
C[C@H]1COc2cncc(O)c2[C@H](C(F)(F)F)C1	1.073

C4H8FNO2 (±0.016 eV)

isomer	enthalpy above the lowest of these (eV)
NC(=O)[C@H](O)CCF	0.410
COC(=O)C[C@H](N)F	0.491
N[C@H](CF)CC(=O)O	0.380
N[C@](O)(F)C[C@@H]1CO1	1.542
N[C@H](F)CCC(=O)O	0.000
N[C@](O)(CF)CC=O	1.146

C17H21NO3S (±0.014 eV)

isomer	enthalpy above the lowest of these (eV)
C[C@H]1C[C@@](C)(Oc2cccc3ccccc23)C[C@H]1S(N)(=O)=O	0.115
C[C@H]1C[C@](C)(Oc2cccc3ccccc23)C[C@@H]1S(N)(=O)=O	0.000
C[C@H]1C[C@](C)(Oc2cccc3ccccc23)C[C@H]1S(N)(=O)=O	0.128
C[C@H]1C[C@@](C)(Oc2cccc3ccccc23)C[C@@H]1S(N)(=O)=O	0.034

C14H19F3N2O4 (±0.04 eV)

isomer	enthalpy above the lowest of these (eV)
CO[C@H]1C[C@@H](OC#N)C[C@]2(C)[C@H](C(=O)O)C[C@](N)(C(F)(F)F)[C@H]12	0.000
Oc1[nH]c(OC(F)(F)F)cc1O[C@H]1CC[C@@H]2OCCCC[C@H]2N1	0.701

C7H9F3OS (±0.02 eV)

isomer	enthalpy above the lowest of these (eV)
C=CCCSC(=O)CC(F)(F)F	0.144
CSC/C=C/C(=O)CC(F)(F)F	0.308
C=C(C)CSC(=O)CC(F)(F)F	0.000
C=C[C@H](S/C=C/OC)C(F)(F)F	1.461
CSCC(=O)/C=C/CC(F)(F)F	0.227

C15H26N2O3S3 (±0.014 eV)

isomer	enthalpy above the lowest of these (eV)
O=S(=O)(N[C@]12CCCC[C@H]1COCS2)[C@]12CCCN[C@@H]1CCS2	0.167
O=S(=O)(N[C@]12CCCC[C@@H]1COCS2)[C@]12CCCN[C@H]1CCS2	0.000
O=S(=O)(N[C@]12CCCC[C@H]1COCS2)[C@]12CCCN[C@H]1CCS2	0.207
O=S(=O)(N[C@]12CCCC[C@H]1COCS2)[C@@]12CCCN[C@H]1CCS2	0.112

C12H13N7O2S3 (±0.015 eV)

isomer	enthalpy above the lowest of these (eV)
O=S(=O)(c1cccnc1)[C@H]1CS[C@]2(/N=N/c3nnc[nH]3)NCS[C@@H]12	0.289
O=S(=O)(c1cccnc1)[C@H]1CS[C@@]2(/N=N/c3nnc[nH]3)NCS[C@@H]12	0.000

C9H12N2S (±0.02 eV)

isomer	enthalpy above the lowest of these (eV)
CS[C@H]1CCCc2ccnnc21	0.806
CS[C@H]1CNc2cnccc2C1	0.000
NN[C@H]1CSc2ccccc2C1	0.746